Conformers, computed (isolated molecules, atoms numbered as in the SMILES, hydrogens last, ±0.4 kJ/mol):

**NC(=O)C/C=C\C(=O)CC=O**

conformer	shape	relative energy (kJ/mol)
1	H12-N1-C2-O3 -172°; N1-C2-C4-C5 -87°; C2-C4-C5-C6 99°; C5-C6-C7-O8 -26°; C6-C7-C9-C10 71°; hydrogen bond N1-H···O8 2.05 Å	0.0
2	H12-N1-C2-O3 172°; N1-C2-C4-C5 89°; C2-C4-C5-C6 -99°; C5-C6-C7-O8 22°; C6-C7-C9-C10 179°; hydrogen bond N1-H···O8 2.06 Å	0.0
3	H12-N1-C2-O3 5°; N1-C2-C4-C5 88°; C2-C4-C5-C6 -98°; C5-C6-C7-O8 21°; C6-C7-C9-C10 88°; hydrogen bond N1-H···O8 2.06 Å	0.8
4	H12-N1-C2-O3 172°; N1-C2-C4-C5 90°; C2-C4-C5-C6 -99°; C5-C6-C7-O8 23°; C6-C7-C9-C10 73°; hydrogen bond N1-H···O8 2.05 Å	1.1
5	H12-N1-C2-O3 169°; N1-C2-C4-C5 81°; C2-C4-C5-C6 -119°; C5-C6-C7-O8 -37°; C6-C7-C9-C10 -82°; hydrogen bond N1-H···O11 2.12 Å	4.9

**COCC#Cc1ccc(C#N)cc1**

conformer	shape	relative energy (kJ/mol)
1	C1-O2-C3-C4 67°	0.0
2	C1-O2-C3-C4 180°	4.1

**COc1ccc([C@@H](CC2CC2)OC(C)=O)cc1**

conformer	shape	relative energy (kJ/mol)
1	C1-O2-C3-C4 -179°; C5-C6-C7-C8 -61°; C6-C7-C8-C9 -61°; C7-C8-C9-C10 -150°; C6-C7-O12-C13 80°	0.0
2	C1-O2-C3-C4 3°; C5-C6-C7-C8 114°; C6-C7-C8-C9 -64°; C7-C8-C9-C10 -80°; C6-C7-O12-C13 154°	0.3
3	C1-O2-C3-C4 0°; C5-C6-C7-C8 116°; C6-C7-C8-C9 -176°; C7-C8-C9-C10 151°; C6-C7-O12-C13 81°	0.7
4	C1-O2-C3-C4 180°; C5-C6-C7-C8 122°; C6-C7-C8-C9 -175°; C7-C8-C9-C10 152°; C6-C7-O12-C13 80°	1.6
5	C1-O2-C3-C4 0°; C5-C6-C7-C8 108°; C6-C7-C8-C9 180°; C7-C8-C9-C10 -159°; C6-C7-O12-C13 138°	2.2

**CC[C@@]1(C)C[C@@]1(O[C@@H](C)c1nccnn1)S(C)(=O)=O**

conformer	shape	relative energy (kJ/mol)
1	C1-C2-C3-C4 71°; C5-C6-O7-C8 -140°; C6-O7-C8-C9 145°; O7-C8-C10-N11 148°; C5-C6-S16-C17 -84°	0.0
2	C1-C2-C3-C4 -62°; C5-C6-O7-C8 -139°; C6-O7-C8-C9 148°; O7-C8-C10-N11 144°; C5-C6-S16-C17 -87°	5.1
3	C1-C2-C3-C4 -63°; C5-C6-O7-C8 -140°; C6-O7-C8-C9 147°; O7-C8-C10-N11 147°; C5-C6-S16-C17 -86°	5.2
4	C1-C2-C3-C4 -61°; C5-C6-O7-C8 -136°; C6-O7-C8-C9 149°; O7-C8-C10-N11 -42°; C5-C6-S16-C17 -87°	8.8
5	C1-C2-C3-C4 53°; C5-C6-O7-C8 56°; C6-O7-C8-C9 140°; O7-C8-C10-N11 130°; C5-C6-S16-C17 154°	12.0

**CC[C@@]1(C)C[C@@]1(O[C@H](C)c1nccnn1)S(C)(=O)=O**

conformer	shape	relative energy (kJ/mol)
1	C1-C2-C3-C4 -68°; C5-C6-O7-C8 65°; C6-O7-C8-C9 -132°; O7-C8-C10-N11 -160°; C5-C6-S16-C17 152°	0.0
2	C1-C2-C3-C4 57°; C5-C6-O7-C8 60°; C6-O7-C8-C9 -132°; O7-C8-C10-N11 -160°; C5-C6-S16-C17 160°	0.9
3	C1-C2-C3-C4 71°; C5-C6-O7-C8 -144°; C6-O7-C8-C9 -123°; O7-C8-C10-N11 46°; C5-C6-S16-C17 -82°	2.4
4	C1-C2-C3-C4 66°; C5-C6-O7-C8 36°; C6-O7-C8-C9 -167°; O7-C8-C10-N11 67°; C5-C6-S16-C17 171°	6.7

**CC[C@@]1(C)C[C@]1(O[C@@H](C)c1nccnn1)S(C)(=O)=O**

conformer	shape	relative energy (kJ/mol)
1	C1-C2-C3-C4 67°; C5-C6-O7-C8 -66°; C6-O7-C8-C9 131°; O7-C8-C10-N11 162°; C5-C6-S16-C17 -153°	0.0
2	C1-C2-C3-C4 -67°; C5-C6-O7-C8 -63°; C6-O7-C8-C9 131°; O7-C8-C10-N11 162°; C5-C6-S16-C17 -154°	4.4
3	C1-C2-C3-C4 65°; C5-C6-O7-C8 -37°; C6-O7-C8-C9 170°; O7-C8-C10-N11 -81°; C5-C6-S16-C17 -148°	6.6
4	C1-C2-C3-C4 -64°; C5-C6-O7-C8 143°; C6-O7-C8-C9 121°; O7-C8-C10-N11 -47°; C5-C6-S16-C17 86°	11.5
5	C1-C2-C3-C4 -134°; C5-C6-O7-C8 -73°; C6-O7-C8-C9 133°; O7-C8-C10-N11 164°; C5-C6-S16-C17 -149°	12.9